## Bond strengths, calculated (isolated molecules, 298.15 K, some bonds left out, ±0.6 kcal/mol)

### O=[N+]([O-])c1ccc(CCCCl)cc1

bond,radicals formed,bond dissociation enthalpy (kcal/mol)
C-N,O=[N+][O-] + ClCCCc1cc[c]cc1,74.1
C-C,[CH2]c1ccc([N+](=O)[O-])cc1 + [CH2]CCl,77.5
C-Cl,[CH2]CCc1ccc([N+](=O)[O-])cc1 + [Cl],85.8
C-H,O=[N+]([O-])c1ccc([CH]CCCl)cc1 + [H],88.6
C-C,[CH2]Cc1ccc([N+](=O)[O-])cc1 + [CH2]Cl,89.9
C-H,O=[N+]([O-])c1ccc(CC[CH]Cl)cc1 + [H],97.9
C-H,O=[N+]([O-])c1ccc(C[CH]CCl)cc1 + [H],98.8
C-C,O=[N+]([O-])c1cc[c]cc1 + [CH2]CCCl,104.9
C-H,O=[N+]([O-])c1c[c]c(CCCCl)cc1 + [H],113.1
C-H,O=[N+]([O-])c1[c]cc(CCCCl)cc1 + [H],115.4

### O=[N+]([O-])c1ccc(CCO)cc1

bond,radicals formed,bond dissociation enthalpy (kcal/mol)
C-N,O=[N+][O-] + OCCc1cc[c]cc1,73.8
C-C,[CH2]c1ccc([N+](=O)[O-])cc1 + [CH2]O,74.6
C-H,O=[N+]([O-])c1ccc([CH]CO)cc1 + [H],89.1
C-O,[CH2]Cc1ccc([N+](=O)[O-])cc1 + [OH],95.1
C-H,O=[N+]([O-])c1ccc(C[CH]O)cc1 + [H],95.5
C-C,O=[N+]([O-])c1cc[c]cc1 + [CH2]CO,104.6
O-H,[O]CCc1ccc([N+](=O)[O-])cc1 + [H],105.7
C-H,O=[N+]([O-])c1c[c]c(CCO)cc1 + [H],113.6
C-H,O=[N+]([O-])c1[c]cc(CCO)cc1 + [H],115.5

### O=[N+]([O-])c1ccc(CCc2cccs2)cc1

bond,radicals formed,bond dissociation enthalpy (kcal/mol)
C-C,[CH2]c1ccc([N+](=O)[O-])cc1 + [CH2]c1cccs1,63.5
C-H,O=[N+]([O-])c1ccc(C[CH]c2cccs2)cc1 + [H],86.0
C-H,O=[N+]([O-])c1ccc([CH]Cc2cccs2)cc1 + [H],88.8
C-C,O=[N+]([O-])c1cc[c]cc1 + [CH2]Cc1cccs1,105.4
C-C,[CH2]Cc1ccc([N+](=O)[O-])cc1 + [c]1cccs1,109.5
C-H,O=[N+]([O-])c1c[c]c(CCc2cccs2)cc1 + [H],113.2
C-H,O=[N+]([O-])c1[c]cc(CCc2cccs2)cc1 + [H],115.4
C-H,O=[N+]([O-])c1ccc(CCc2c[c]cs2)cc1 + [H],115.5
C-H,O=[N+]([O-])c1ccc(CCc2[c]ccs2)cc1 + [H],115.6
C-H,O=[N+]([O-])c1ccc(CCc2cc[c]s2)cc1 + [H],117.7

### OB(O)CCBr

bond,radicals formed,bond dissociation enthalpy (kcal/mol)
C-Br,[CH2]CB(O)O + [Br],70.8
C-C,[CH2]B(O)O + [CH2]Br,86.2
C-H,OB(O)[CH]CBr + [H],94.6
C-H,OB(O)C[CH]Br + [H],97.9
C-B,O[B]O + [CH2]CBr,102.1
O-H,[O]B(O)CCBr + [H],115.4
B-O,[OH] + O[B]CCBr,150.0